Computed conformers of CN[C@H]1N[C@](Cl)(C(=O)O)[C@H](NOC(N)=O)[C@@H](N)[C@@H]1P(C)C (isolated molecules, atoms numbered as in the SMILES, hydrogens last, from a machine-learned potential, ±0.1 kcal/mol)

conformer,shape,relative energy (kcal/mol)
1,C1-N2-C3-N4 68°; N4-C5-C7-O8 15°; C5-C7-O9-H28 -1°; C5-C10-N11-O12 91°; C10-N11-O12-C13 -126°; N2 on C3 equatorial; Cl6 on C5 equatorial; C7 on C5 axial; N11 on C10 equatorial; N17 on C16 equatorial; P19 on C18 equatorial; hydrogen bond O9-H···O15 2.13 Å; hydrogen bond N11-H···N17 2.11 Å,0.00
2,C1-N2-C3-N4 160°; N4-C5-C7-O8 171°; C5-C7-O9-H28 -4°; C5-C10-N11-O12 173°; C10-N11-O12-C13 -105°; N2 on C3 axial; Cl6 on C5 axial; C7 on C5 equatorial; N11 on C10 axial; N17 on C16 axial; P19 on C18 axial; hydrogen bond N2-H···N17 2.30 Å; hydrogen bond O9-H···N4 1.95 Å; hydrogen bond N14-H···O8 2.26 Å,1.36
3,C1-N2-C3-N4 71°; N4-C5-C7-O8 24°; C5-C7-O9-H28 -178°; C5-C10-N11-O12 89°; C10-N11-O12-C13 101°; N2 on C3 equatorial; Cl6 on C5 equatorial; C7 on C5 axial; N11 on C10 equatorial; N17 on C16 equatorial; P19 on C18 equatorial,4.01
4,C1-N2-C3-N4 67°; N4-C5-C7-O8 -9°; C5-C7-O9-H28 179°; C5-C10-N11-O12 143°; C10-N11-O12-C13 -126°; hydrogen bond N4-H···O8 2.08 Å; hydrogen bond N11-H···O15 1.99 Å,5.31
5,C1-N2-C3-N4 -55°; N4-C5-C7-O8 -139°; C5-C7-O9-H28 177°; C5-C10-N11-O12 152°; C10-N11-O12-C13 -93°; N2 on C3 equatorial; Cl6 on C5 equatorial; C7 on C5 axial; N11 on C10 equatorial; N17 on C16 equatorial; P19 on C18 equatorial; hydrogen bond N11-H···O15 2.09 Å,5.59